# Computed tautomeric equilibria (isolated molecules, 298.15 K, ±1.5 kJ/mol)

tautomer A,tautomer B,ΔH (A to B) (kJ/mol),ΔG (A to B) (kJ/mol)
COc1cc(O)[nH]n1,COC1=NNC(=O)C1,-26,-27
COc1cc(O)[nH]n1,COc1cc(=O)[nH][nH]1,5,8
COc1cc(O)[nH]n1,COc1cc(O)n[nH]1,-5,-4
COc1cc(O)[nH]n1,COC1=NN=C(O)C1,28,30